**Geometry and vibrations, computed (isolated molecules, Å, at the energy minimum)**

C=CCNC(=O)CCO, C6H11NO2:

Frequencies (harmonic, cm-1): 11, 32, 70, 106, 165, 214, 298, 318, 362, 435, 460, 510, 596, 607, 672, 702, 856, 894, 929, 948, 970, 1017, 1035, 1074, 1083, 1115, 1171, 1212, 1229, 1277, 1291, 1317, 1367, 1397, 1403, 1447, 1461, 1463, 1498, 1514, 1564, 1696, 1726, 3019, 3040, 3050, 3090, 3104, 3119, 3144, 3162, 3240, 3643, 3754
Zero-point energy: 448 kJ/mol
Entropy at 298.15 K (vibrations below 60 cm^-1 counted as 60): 417.7 J/(mol K)
Rotational constants (GHz): 5.711, 0.624, 0.595

20
C6H11NO2
C 0.423 -3.722 -1.105
C 0.401 -2.398 -1.248
C 1.075 -1.453 -0.303
N 0.114 -0.577 0.341
C 0.152 0.773 0.232
O 0.999 1.357 -0.433
C -0.914 1.515 1.012
C -1.049 2.954 0.540
O 0.121 3.701 0.789
H 0.948 -4.185 -0.279
H -0.072 -4.374 -1.809
H -0.133 -1.947 -2.077
H 1.766 -0.799 -0.832
H 1.636 -2.011 0.448
H -0.630 -0.991 0.874
H -0.627 1.509 2.066
H -1.869 0.991 0.926
H -1.855 3.442 1.084
H -1.303 2.967 -0.524
H 0.816 3.250 0.295

C1CC[C@H]2OCC[C@H]2NC1, C8H15NO:

Frequencies (harmonic, cm-1): 47, 148, 232, 244, 284, 318, 345, 403, 434, 508, 551, 603, 673, 695, 806, 827, 860, 879, 894, 954, 964, 980, 1011, 1031, 1053, 1080, 1102, 1115, 1126, 1180, 1202, 1216, 1230, 1240, 1265, 1273, 1300, 1312, 1338, 1342, 1364, 1377, 1381, 1395, 1402, 1406, 1421, 1483, 1490, 1492, 1500, 1502, 1509, 1524, 2951, 2988, 3011, 3015, 3025, 3037, 3051, 3058, 3062, 3071, 3075, 3088, 3121, 3127, 3522
Zero-point energy: 601 kJ/mol
Entropy at 298.15 K (vibrations below 60 cm^-1 counted as 60): 381.8 J/(mol K)
Rotational constants (GHz): 2.458, 1.089, 0.820

25
C8H15NO
C -1.992 -0.886 1.074
C -0.857 -1.851 0.754
C -0.135 -1.530 -0.554
C 0.967 -0.506 -0.406
O 1.528 -0.267 -1.693
C 2.228 0.961 -1.577
C 1.273 1.858 -0.812
C 0.574 0.894 0.161
N -0.830 1.231 0.289
C -1.560 0.551 1.349
H -2.548 -1.247 1.944
H -2.696 -0.885 0.236
H -0.138 -1.867 1.580
H -1.269 -2.859 0.691
H 0.320 -2.431 -0.966
H -0.851 -1.175 -1.299
H 1.753 -0.922 0.242
H 2.466 1.310 -2.579
H 3.162 0.809 -1.022
H 0.526 2.268 -1.492
H 1.759 2.687 -0.302
H 1.000 0.992 1.161
H -1.306 1.145 -0.599
H -0.927 0.578 2.240
H -2.447 1.143 1.580